Geometry, calculated (isolated molecules, Å, at the energy minimum)

30
C9H17O2PS
C 1.56 -1.05 0.24
H 1.08 4.46 -0.12
C -0.98 2.82 -1.58
C 1.12 -0.74 1.66
H -2.63 -1.69 -1.24
H -1.92 2.29 -1.75
H 3.43 -0.83 -0.04
H 1.83 -0.93 2.45
P -0.54 2.72 0.20
H -1.14 3.87 -1.85
O -0.74 -1.99 0.59
C -0.23 0.90 0.34
H -0.21 2.40 -2.23
S 0.91 0.18 -0.89
C -0.96 -2.84 -0.54
H 1.01 -2.91 1.26
H 1.77 2.90 -0.64
H -0.54 0.43 2.42
O 2.80 -1.56 -0.07
H -2.63 -3.37 -1.78
H -0.72 -3.87 -0.26
C 0.30 0.52 1.74
C 1.16 3.40 0.12
H -0.30 -2.53 -1.35
H -3.06 -2.98 -0.11
H 0.95 1.32 2.13
H 1.65 3.32 1.09
C 0.59 -1.96 0.94
H -1.19 0.42 0.19
C -2.41 -2.71 -0.94
SMILES: CCO[C@@H]1[C@@H]2C[C@@H](P(C)C)S[C@]12O

30
C9H17O2PS
H -0.60 2.34 0.27
H 3.99 1.56 -0.09
O -1.81 -0.73 0.14
H 1.59 -3.47 0.35
H 2.80 1.43 -1.40
S 1.23 -0.78 -0.53
H -0.03 -2.26 2.52
C -2.93 0.30 -1.68
C -2.24 -0.95 -1.19
C 0.30 -2.06 0.33
H -1.37 -1.19 -1.81
H -0.50 0.55 1.71
H -3.78 0.53 -1.04
H 2.45 -0.17 1.44
C 0.34 -0.12 1.93
C 0.32 2.45 -0.30
C -1.14 -1.82 0.65
O 0.67 -3.38 0.12
H 0.42 3.49 -0.58
H -1.73 -2.72 0.77
H -2.92 -1.81 -1.21
C 3.08 1.99 -0.51
H 0.64 0.04 2.97
H -3.28 0.16 -2.70
C 1.52 0.19 1.00
H 3.31 3.02 -0.80
P 1.76 2.01 0.76
C -0.09 -1.55 1.71
H 0.27 1.83 -1.19
H -2.24 1.14 -1.66
SMILES: CCO[C@@H]1[C@@H]2C[C@H](P(C)C)S[C@]12O

36
C10H20N2O3S
H -0.92 -4.28 0.23
N 0.44 -1.83 -0.63
H -0.92 0.32 1.66
H 1.45 0.41 2.04
O -2.38 -2.14 -0.12
H -2.69 0.63 -2.23
C 2.03 0.02 -1.26
H 0.68 -1.70 1.43
H -2.19 1.98 0.47
H 2.08 -2.05 -1.85
H -3.71 1.88 -1.50
H 3.12 0.77 0.42
C -2.17 1.12 -0.21
C 1.81 -1.46 -0.97
H 1.18 2.57 -1.07
C 1.07 0.84 1.11
H 1.55 2.82 1.95
C -0.25 0.15 0.81
H 2.46 -1.80 -0.16
N -0.94 -3.81 1.12
H 0.02 2.82 1.07
C 1.01 2.39 1.11
H -0.19 -1.45 -1.32
O -0.83 0.67 -0.37
C -2.69 1.50 -1.58
C 2.14 0.90 -0.03
O -1.98 -1.93 2.32
S -1.52 -2.28 1.01
H 2.67 3.09 -0.25
C -0.01 -1.37 0.66
C 1.82 2.41 -0.20
H -2.07 2.27 -2.02
H 2.95 0.14 -1.84
H -2.78 0.33 0.22
H 1.21 0.37 -1.88
H -1.46 -4.32 1.82
SMILES: CCO[C@@H]1[C@@H]2CC[C@@H]2CCN[C@@H]1S(N)(=O)=O

36
C10H20N2O3S
H 0.72 0.43 3.41
H 0.77 -0.22 -1.82
O -1.01 -0.27 -0.79
H 0.55 2.89 0.85
H 1.94 -2.53 2.11
H 1.73 1.63 -0.89
H -1.29 -0.39 -2.83
C 0.77 -2.45 0.26
C 0.65 -0.83 1.66
C 1.09 -0.94 0.19
N 0.56 1.87 0.87
H -3.31 -1.85 -2.60
H 1.86 2.28 2.45
C 0.91 -2.35 1.80
C 0.40 -0.04 -0.80
S -0.29 2.53 -1.53
H -3.50 -0.37 -1.65
H -3.08 -1.89 -0.84
C 1.34 0.19 2.54
H -0.27 -2.63 -0.01
O 0.17 3.86 -1.28
H -2.07 1.48 -0.80
C -2.93 -1.30 -1.74
C -1.46 -1.00 -1.93
H -0.89 -1.92 -2.03
H -1.89 2.98 -0.10
C 0.71 1.44 -0.51
H 2.28 -0.22 2.93
H 0.24 -2.94 2.41
H -0.43 -0.66 1.66
H 1.41 -3.14 -0.28
H 2.18 -0.80 0.12
H 2.58 1.31 1.18
N -1.82 2.45 -0.95
O -0.28 1.97 -2.84
C 1.66 1.46 1.76
SMILES: CCO[C@@H]1[C@@H]2CC[C@H]2CCN[C@@H]1S(N)(=O)=O

38
C12H22O4
C 0.17 -1.08 1.21
C 0.36 1.28 0.43
H -1.36 -1.14 2.70
C 0.94 2.73 2.23
C -2.18 -1.47 0.75
C -0.16 -1.12 -3.40
C 1.96 2.40 -0.95
C -1.12 1.44 0.74
C -1.43 -2.77 0.40
H -1.85 -3.62 0.93
H -1.35 2.47 0.99
H -1.17 -0.72 -3.49
H 1.70 -0.34 -0.11
O 0.59 2.19 -0.62
O -0.09 -0.55 -1.11
H -3.15 -1.65 1.21
C 0.63 -0.18 0.05
H 0.29 -3.18 1.67
H -1.51 -2.98 -0.67
H -0.23 -2.18 -3.16
H 1.80 2.90 2.87
C 0.04 -2.55 0.81
O -1.49 0.66 1.86
H 2.46 1.47 -1.22
H 1.96 3.06 -1.81
H 0.33 -1.01 -4.37
H 1.62 -0.79 -2.24
H 0.04 2.63 2.84
H 2.50 2.87 -0.12
H 0.89 -0.93 2.02
C -1.24 -0.73 1.70
H 0.73 -2.81 0.01
H -1.68 1.17 -0.16
C 0.61 -0.38 -2.34
O 1.20 1.53 1.52
H 0.69 0.68 -2.59
H -2.34 -0.87 -0.15
H 0.83 3.57 1.55
SMILES: CCO[C@@H]1[C@@H]2CCC[C@@H]2OCC1(OC)OC

38
C12H22O4
C -1.30 -2.31 2.04
H -0.63 -2.30 2.90
C 0.45 -0.10 -0.44
C -0.24 0.54 -2.64
H -1.69 -0.68 -3.66
C -0.12 -2.65 -0.13
H 0.78 -3.16 -0.43
H 1.41 -0.23 -0.95
H 1.60 2.88 2.07
H 2.81 1.73 2.71
C -0.88 -3.39 1.01
H -0.74 2.13 1.92
O 1.66 0.97 1.25
H 0.97 -1.35 1.19
H 0.63 0.00 -3.03
C -1.43 0.37 -3.56
C 1.81 2.63 -0.88
H 2.60 2.80 -0.15
H -2.31 -2.45 2.40
C 1.78 1.84 2.36
H -1.74 -3.92 0.62
C -1.11 -1.02 1.27
H 2.12 1.82 -1.54
H -1.95 -0.87 0.57
H -1.20 0.77 -4.55
C -0.78 1.26 1.27
O -0.60 0.00 -1.38
H -0.24 -4.14 1.48
H -2.29 0.91 -3.16
H 1.10 1.55 3.16
H -1.60 1.40 0.56
C 0.16 -1.28 0.47
O 0.57 2.37 -0.26
H 0.02 1.59 -2.55
O -1.00 0.13 2.09
H 1.66 3.53 -1.48
H -0.76 -2.54 -1.00
C 0.51 1.15 0.46
SMILES: CCO[C@@H]1[C@@H]2CCC[C@H]2OCC1(OC)OC